Isomers of C13H19NO3S, computed (isolated molecules, 298.15 K, ±3 kJ/mol)

isomer                                   relative enthalpy (kJ/mol)
CC(=O)CNS(=O)(=O)c1cccc(C(C)(C)C)c1      0.0
COC(=O)CC(C)(C)c1cc(CO)cnc1SC            2.8
O=S(=O)(c1cccnc1)[C@@H]1CCC[C@H](CCO)C1  36.3
CCCc1ncccc1S(=O)(=O)[C@@]1(C)CCOC1       72.9